## Computed bond dissociation enthalpies of SC1CCCSC1 (isolated molecules, 298.15 K, some bonds left out, machine-learned potential, ±0.019 eV)

bond  radicals formed                       bond dissociation enthalpy (eV)
C-S   sulfanyl radical, [SH] + [CH]1CCCSC1  3.217
S-H   [S]C1CCCSC1 + hydrogen atom, [H]      3.809
C-H   S[C]1CCCSC1 + hydrogen atom, [H]      4.096
C-H   SC1C[CH]CSC1 + hydrogen atom, [H]     4.249
C-H   SC1CC[CH]SC1 + hydrogen atom, [H]     4.058
C-H   SC1[CH]SCCC1 + hydrogen atom, [H]     4.023